Binding of pairs of molecules, computed (gas phase, best geometry found, against the relaxed molecules far apart, machine-learned potential, ±0.1 kcal/mol):

pair,interaction energy (kcal/mol),closest contact
CP (methylphosphine) with C=CC=O (acrolein),-3.3,H···O 2.53 Å
OO (hydrogen peroxide) with CSSC (dimethyl disulfide),-5.9,H···S 2.35 Å
CC(C)=O (acetone) with C1=CCC=C1 (cyclopentadiene),-4.3,O···H 2.66 Å
C=C/C(C)=N/C with C#N (hydrogen cyanide),-7.5,N···H 2.03 Å
CC(=O)C(C)C with CN(C)C (trimethylamine),-4.4,H···N 2.55 Å
O=CC1=CC1 with CC(N)=O (acetamide),-8.5,O···H 1.97 Å